Enthalpies of isomers (computed, isolated molecules, 298.15 K)

C4H8N4 (±1.5 kJ/mol)

isomer: relative enthalpy (kJ/mol)
CCCc1nn[nH]n1: 96
CC(C)c1nn[nH]n1: 91
CN(C)c1nnc[nH]1: 79
Cc1nc(CN)n[nH]1: 0

C9H10N4 (±2 kJ/mol)

C(#C[C@@H]1CCNC1)c1cncnn1: 301
C[C@@H](c1ccccc1)n1ncnn1: 93
CC(C)c1ccc2ncnnc2n1: 79
CN(c1ccncc1)c1ccn[nH]1: 78
CN(c1ccccc1)c1nnc[nH]1: 55
C[C@@H](c1cnccn1)c1c[nH]cn1: 6
c1cncc(NCc2ncc[nH]2)c1: 6
C[C@@H](c1ccccn1)c1nc[nH]n1: 0

C9H13N (±1.9 kJ/mol)

C1=CC(C2CCC2)C=CN1: 6
C=CC[C@H]1C=C[C@H](N)C=C1: 0

C14H18BrN3O4S (±4 kJ/mol)

CC(C)(C)[C@@]1(S[C@H](Br)c2ccccc2O)[C@H]([N+](=O)[O-])N1C(N)=O: 282
CNc1ncsc1C(=O)N[C@@](C=O)([C@@H]1CC[C@@H](C=O)C1)[C@@H](O)Br: 0

C8H9NO3S (±2 kJ/mol)

O=N[C@@H](CC(=O)O)Cc1cccs1: 219
COC(=O)/C(Cc1cccs1)=N/O: 211
CC(=O)c1ccc(S(C)(=O)=O)cn1: 93
COC(=O)c1cc(CO)cc(S)n1: 57
COC(=O)c1ccc(NC(C)=O)s1: 0

C11H17NO4 (±3 kJ/mol)

C#C[C@@]1(OC)N[C@@](CC)(C(=O)OC)[C@@H](C)O1: 105
C[C@@H](CCO)[C@@]1(Oc2cocn2)CCCO1: 0

C11H15N (±2 kJ/mol)

C=CCNCCc1ccccc1: 91
C/C=C/c1cccc(N(C)C)c1: 82
N[C@@H](c1ccccc1)C1CCC1: 80
CC/C=C/c1cccc(CN)c1: 49
Cc1cccc(/C=C/CCN)c1: 43
c1ccc(CN2CCCC2)cc1: 40
CN1CC[C@@H](c2ccccc2)C1: 38
c1ccc(C[C@@H]2CCNC2)cc1: 28
c1ccc(N2CCCCC2)cc1: 18
C[C@@H]1CCN(c2ccccc2)C1: 15
c1ccc(C2CCNCC2)cc1: 7
c1ccc([C@@H]2CCCCN2)cc1: 0

C5H13BO3Si (±1.9 kJ/mol)

OB(O)CO[SiH2]C1CCC1: 179
C[Si](C)(C)CC(=O)B(O)O: 79
C[Si](C)(C)O/C=C\B(O)O: 0